Computed vibrations (gas phase, harmonic):

C=CCC(=O)O[C@H](C)CCC(=O)O, C9H14O4:

Harmonic vibrations (cm^-1): 29, 39, 59, 65, 72, 97, 131, 144, 198, 233, 241, 277, 334, 394, 417, 431, 479, 494, 563, 574, 599, 615, 705, 747, 806, 850, 901, 924, 939, 943, 960, 971, 1000, 1018, 1048, 1088, 1116, 1150, 1162, 1202, 1215, 1253, 1255, 1264, 1325, 1334, 1356, 1370, 1393, 1401, 1415, 1423, 1452, 1474, 1479, 1487, 1498, 1509, 1701, 1797, 1814, 3037, 3045, 3055, 3062, 3074, 3096, 3106, 3124, 3126, 3141, 3146, 3177, 3241, 3778
Zero-point energy: 140.7 kcal/mol
Entropy at 298.15 K (vibrations below 60 cm^-1 counted as 60): 507.6 J/(mol K)
Rotational constants (GHz): 0.998, 0.578, 0.410

O=[N+]([O-])CC[C@H](Cl)Br, C3H5BrClNO2:

Harmonic vibrations (cm^-1): 9, 50, 88, 175, 217, 241, 355, 390, 483, 640, 654, 709, 769, 888, 912, 993, 1078, 1112, 1204, 1209, 1245, 1330, 1375, 1384, 1415, 1476, 1484, 1611, 3068, 3113, 3124, 3154, 3188
Zero-point energy: 56.0 kcal/mol
Entropy at 298.15 K (vibrations below 60 cm^-1 counted as 60): 402.3 J/(mol K)
Rotational constants (GHz): 1.857, 0.608, 0.514

C=C(c1cncc(C[C@H]2C[C@H]3[C@H](SC)CCN[C@H]3C2)c1)C(F)F, C18H24F2N2S:

Harmonic vibrations (cm^-1): 23, 32, 42, 47, 54, 67, 77, 98, 130, 154, 171, 176, 207, 218, 240, 256, 273, 298, 305, 317, 345, 349, 372, 397, 408, 438, 442, 482, 499, 523, 547, 551, 601, 625, 643, 665, 699, 723, 730, 754, 759, 778, 793, 809, 846, 875, 898, 916, 918, 935, 955, 957, 960, 962, 972, 978, 980, 983, 1009, 1042, 1044, 1054, 1070, 1077, 1080, 1090, 1103, 1118, 1123, 1162, 1173, 1181, 1195, 1211, 1217, 1234, 1247, 1259, 1264, 1275, 1280, 1288, 1315, 1318, 1324, 1332, 1340, 1355, 1357, 1363, 1376, 1382, 1393, 1394, 1397, 1424, 1439, 1445, 1472, 1479, 1481, 1481, 1491, 1492, 1493, 1498, 1506, 1519, 1611, 1640, 1690, 2957, 3020, 3028, 3030, 3042, 3044, 3050, 3053, 3059, 3072, 3080, 3083, 3101, 3102, 3106, 3110, 3140, 3144, 3157, 3165, 3173, 3194, 3263, 3535
Zero-point energy: 249.5 kcal/mol
Entropy at 298.15 K (vibrations below 60 cm^-1 counted as 60): 639.1 J/(mol K)
Rotational constants (GHz): 0.362, 0.181, 0.157

C=C(c1cncc(C[C@H]2C[C@H]3[C@@H](C2)NCC[C@@H]3SC)c1)C(F)F, C18H24F2N2S:

Harmonic vibrations (cm^-1): 14, 17, 19, 34, 48, 73, 77, 100, 116, 141, 160, 169, 174, 196, 203, 229, 246, 252, 289, 321, 345, 368, 373, 385, 420, 445, 466, 488, 494, 511, 553, 601, 652, 654, 679, 687, 698, 718, 723, 737, 748, 754, 810, 824, 865, 882, 889, 891, 916, 930, 945, 946, 951, 971, 973, 975, 979, 983, 1001, 1028, 1044, 1053, 1070, 1087, 1091, 1105, 1116, 1120, 1139, 1149, 1154, 1177, 1186, 1196, 1207, 1238, 1246, 1254, 1272, 1273, 1298, 1305, 1310, 1318, 1332, 1351, 1355, 1358, 1358, 1367, 1372, 1375, 1377, 1381, 1393, 1395, 1420, 1453, 1470, 1476, 1477, 1483, 1489, 1492, 1496, 1500, 1502, 1509, 1612, 1646, 1687, 2970, 2972, 3022, 3023, 3026, 3035, 3042, 3043, 3050, 3059, 3075, 3087, 3088, 3090, 3103, 3106, 3127, 3143, 3152, 3154, 3170, 3207, 3245, 3524
Zero-point energy: 249.0 kcal/mol
Entropy at 298.15 K (vibrations below 60 cm^-1 counted as 60): 649.4 J/(mol K)
Rotational constants (GHz): 0.649, 0.079, 0.076